## Effects of one substituent (computed, gas phase, 298.15 K, ±0.6 kcal/mol)

### Bond dissociation enthalpy

substituent: molecule, product, bond dissociation enthalpy (kcal/mol)
- H: CCNC(=O)c1ccccc1, CCNC(=O)c1[c]cccc1 + [H], 110.6
- benzyl: CC(Cc1ccccc1)NC(=O)c1ccccc1, CC(Cc1ccccc1)NC(=O)c1[c]cccc1 + [H], 110.8
- cyano: CC(C#N)NC(=O)c1ccccc1, CC(C#N)NC(=O)c1[c]cccc1 + [H], 111.0
- nitro: CC(NC(=O)c1ccccc1)[N+](=O)[O-], CC(NC(=O)c1[c]cccc1)[N+](=O)[O-] + [H], 111.1
- phenyl: CC(NC(=O)c1ccccc1)c1ccccc1, CC(NC(=O)c1[c]cccc1)c1ccccc1 + [H], 111.1

- trimethylsilyl: CC(CS(C)(=O)=O)OC(=O)C[Si](C)(C)C, C[CH]CS(C)(=O)=O + C[Si](C)(C)CC([O])=O, 87.9
- ethyl: CCCC(=O)OC(C)CS(C)(=O)=O, CCCC([O])=O + C[CH]CS(C)(=O)=O, 88.5
- cyclobutyl: CC(CS(C)(=O)=O)OC(=O)CC1CCC1, C[CH]CS(C)(=O)=O + [O]C(=O)CC1CCC1, 88.6
- aminomethyl: CC(CS(C)(=O)=O)OC(=O)CCN, C[CH]CS(C)(=O)=O + NCCC([O])=O, 89.0
- propargyl: C#CCCC(=O)OC(C)CS(C)(=O)=O, C#CCCC([O])=O + C[CH]CS(C)(=O)=O, 89.6

### Deprotonation enthalpy

substituent: molecule, product, deprotonation enthalpy (kcal/mol)
- 4-fluorophenyl: CC(N)(O)c1ccc(F)cc1, CC(N)([O-])c1ccc(F)cc1, 360.9
- phenyl: CC(N)(O)c1ccccc1, CC(N)([O-])c1ccccc1, 363.9
- benzyl: CC(N)(O)Cc1ccccc1, CC(N)([O-])Cc1ccccc1, 366.1
- isopropenyl: C=C(C)C(C)(N)O, C=C(C)C(C)(N)[O-], 367.4
- H: CC(N)O, CC(N)[O-], 372.1